# Computed reaction enthalpies from bond strengths (gas phase, 298.15 K, bond dissociation enthalpies in kJ/mol, from a machine-learned potential, ±2 kJ/mol)

c1nncc2c3c(ncc12)OCCCC3 + ClCl -> ClC1CCCc2c(ncc3cnncc23)O1 + Cl: ΔH -130 kJ/mol
  broken: C-H in c1nncc2c3c(ncc12)OCCCC3 416, Cl-Cl in ClCl 242
  formed: C-Cl in ClC1CCCc2c(ncc3cnncc23)O1 357, H-Cl in Cl 431

Clc1cccc2ccccc12 + O -> Oc1cccc2c(Cl)cccc12 + [H][H]: ΔH 66 kJ/mol
  broken: C-H in Clc1cccc2ccccc12 474, O-H in O 496
  formed: C-O in Oc1cccc2c(Cl)cccc12 469, H-H in [H][H] 435

C#Cc1cc(SC)n[nH]1 + ClCl -> C#Cc1cc(SCCl)n[nH]1 + Cl: ΔH -109 kJ/mol
  broken: C-H in C#Cc1cc(SC)n[nH]1 397, Cl-Cl in ClCl 242
  formed: C-Cl in C#Cc1cc(SCCl)n[nH]1 317, H-Cl in Cl 431